Computed geometry (isolated molecules, Å, at the energy minimum)

CS(=O)(=O)CC(=O)NCc1ccncc1, C9H12N2O3S:

27
CS(=O)(=O)CC(=O)NCc1ccncc1 C9H12N2O3S
O -2.898 2.380 1.692
H 3.206 1.834 -1.184
H -3.271 -0.250 0.966
O -1.637 -1.858 -0.040
C 2.585 0.956 -1.305
C 1.398 -0.379 -2.715
S -1.787 1.545 1.355
H 2.637 0.433 0.774
C 2.268 0.166 -0.208
H -1.094 2.776 -0.469
H -0.616 1.064 -0.640
C 1.464 -0.957 -0.391
N -0.100 -1.130 1.467
C -1.417 1.743 -0.357
C -1.326 -1.135 0.890
N 2.161 0.704 -2.548
H -2.319 1.561 -0.936
H 1.817 -1.905 1.505
C -2.321 -0.151 1.483
H 1.064 -0.571 -3.726
C 1.024 -1.231 -1.682
H 0.676 -2.763 0.459
H 0.382 -2.079 -1.873
C 1.010 -1.782 0.786
H 0.112 -0.329 2.046
O -0.558 1.660 2.097
H -2.459 -0.300 2.554

Rotational constants (GHz): 0.886, 0.394, 0.341

C[C@@H](c1c(F)cccc1C(F)F)c1cccc2cccnc12, C18H14F3N:

36
C[C@@H](c1c(F)cccc1C(F)F)c1cccc2cccnc12 C18H14F3N
F -1.893 -3.120 -0.735
H -3.781 -0.450 -2.145
H -0.643 -1.974 -1.788
H -4.579 1.584 -0.976
H 3.183 1.254 -3.579
H -1.419 -2.462 2.053
C 0.972 -0.183 0.967
H 0.250 -2.308 2.613
C -2.157 -0.782 -0.797
C 1.502 0.265 2.151
C 3.305 1.455 -1.450
C -1.452 -0.348 0.336
N 1.091 -0.263 -1.425
F -1.326 1.242 2.070
C -3.048 1.499 0.519
C -0.247 -1.084 0.896
H 4.163 2.115 -1.450
C 2.632 1.114 2.186
C 2.726 1.074 -0.219
C -1.945 0.791 0.962
H 0.009 -1.874 0.193
C 1.661 0.116 -2.547
C 3.233 1.519 1.026
C 1.600 0.213 -0.252
H -0.929 -1.037 2.967
C -1.695 -2.016 -1.519
C -3.269 -0.091 -1.266
H 3.013 1.446 3.141
C 2.771 0.983 -2.618
C -0.605 -1.759 2.220
H 1.041 -0.020 3.085
H 1.232 -0.281 -3.460
C -3.714 1.050 -0.610
H -3.362 2.377 1.063
F -2.415 -2.217 -2.653
H 4.094 2.173 1.041

Rotational constants (GHz): 0.411, 0.243, 0.202

O=C(Nc1ncon1)C1CCCC1, C8H11N3O2:

24
O=C(Nc1ncon1)C1CCCC1 C8H11N3O2
H 0.772 -0.955 3.720
C -0.246 0.300 2.238
C 0.814 -0.881 0.346
H -2.497 0.149 -1.712
H 1.772 -0.464 0.042
H -1.192 -0.150 2.535
H 0.451 -1.488 -0.483
N 0.576 1.126 -1.983
H -0.215 1.312 2.639
C 0.964 -1.666 1.648
C 0.916 -0.574 2.710
H 0.265 1.220 0.320
O -2.482 -0.335 0.610
N -1.069 0.950 -3.536
H 1.876 -2.260 1.672
H 0.117 -2.342 1.781
H 1.850 -0.009 2.695
C 0.016 1.385 -4.081
C -1.492 0.079 0.048
N -1.589 0.342 -1.319
H 0.177 1.643 -5.113
C -0.670 0.803 -2.224
O 1.041 1.523 -3.253
C -0.152 0.291 0.702

Rotational constants (GHz): 1.704, 0.487, 0.415

CP(C)COS(=O)(=O)O, C3H9O4PS:

18
CP(C)COS(=O)(=O)O C3H9O4PS
H -1.567 -0.668 -0.795
O -2.532 1.855 -0.437
H 2.124 0.079 0.280
H 0.756 -2.227 2.177
C 0.112 -1.562 1.603
H 0.245 -0.542 1.957
S -1.002 2.135 -0.728
C 2.158 -0.894 -0.206
H -2.724 2.149 0.462
P 0.530 -1.737 -0.174
H -0.261 -0.232 -1.915
C -0.514 -0.393 -0.868
H 2.485 -0.771 -1.238
O -0.575 3.203 0.092
H -0.919 -1.873 1.768
H 2.885 -1.525 0.304
O -0.886 2.147 -2.135
O -0.314 0.857 -0.146

Rotational constants (GHz): 2.431, 0.644, 0.624